Reaction enthalpies from bond strengths, calculated (gas phase, 298.15 K, bond dissociation enthalpies in kcal/mol, ±0.6 kcal/mol)

C#CCc1ccc(OC(C)=O)cc1 + chloromethane (CCl) → C#CCc1ccc(C)cc1 + CC(=O)OCl
Broken: C-O in C#CCc1ccc(OC(C)=O)cc1 100.5, C-Cl in chloromethane (CCl) 83.6
Formed: C-C in C#CCc1ccc(C)cc1 103.4, O-Cl in CC(=O)OCl 47.0
ΔH = 184.1 - 150.4 = 33.7 kcal/mol

COC(=O)C1CCN(N)CC1 + methane (C) → CC(=O)C1CCN(N)CC1 + methanol (CO)
Broken: C-O in COC(=O)C1CCN(N)CC1 99.9, C-H in methane (C) 104.7
Formed: C-C in CC(=O)C1CCN(N)CC1 84.1, O-H in methanol (CO) 104.7
ΔH = 204.6 - 188.8 = 15.8 kcal/mol